# Calculated reaction enthalpies from bond strengths (gas phase, 298.15 K, bond dissociation enthalpies in kcal/mol, machine-learned potential, ±0.6 kcal/mol)

CNC(=O)COP(=O)(OC)OC + O -> CNC(=O)COP(=O)(O)OC + CO
Broken: P-O in CNC(=O)COP(=O)(OC)OC 114.0, O-H in O 118.6
Formed: P-O in CNC(=O)COP(=O)(O)OC 126.2, O-H in CO 104.7
ΔH = 232.6 - 230.9 = 1.7 kcal/mol